Computed conformers (gas phase, atoms numbered as in the SMILES, hydrogens last, from a machine-learned potential, ±0.1 kcal/mol)

CC(C)CC(=O)/C=C/CCO

conformer  shape                                                                                        energy above the lowest (kcal/mol)
1          C1-C2-C4-C5 167°; C2-C4-C5-O6 -9°; C4-C5-C7-C8 3°; C7-C8-C9-C10 109°; C8-C9-C10-O11 -66°     0.00
2          C1-C2-C4-C5 -61°; C2-C4-C5-O6 110°; C4-C5-C7-C8 177°; C7-C8-C9-C10 107°; C8-C9-C10-O11 -65°  0.19
3          C1-C2-C4-C5 168°; C2-C4-C5-O6 -10°; C4-C5-C7-C8 2°; C7-C8-C9-C10 -119°; C8-C9-C10-O11 -62°   0.21
4          C1-C2-C4-C5 63°; C2-C4-C5-O6 -97°; C4-C5-C7-C8 3°; C7-C8-C9-C10 124°; C8-C9-C10-O11 60°      1.00
5          C1-C2-C4-C5 -70°; C2-C4-C5-O6 -8°; C4-C5-C7-C8 1°; C7-C8-C9-C10 119°; C8-C9-C10-O11 -180°    1.17

CC(C)CC(=O)/C=C/CF

conformer  shape                                                                  energy above the lowest (kcal/mol)
1          C1-C2-C4-C5 70°; C2-C4-C5-O6 9°; C4-C5-C7-C8 -179°; C7-C8-C9-F10 0°    0.00
2          C1-C2-C4-C5 174°; C2-C4-C5-O6 110°; C4-C5-C7-C8 175°; C7-C8-C9-F10 0°  0.43
3          C1-C2-C4-C5 70°; C2-C4-C5-O6 9°; C4-C5-C7-C8 -1°; C7-C8-C9-F10 -1°     0.75
4          C1-C2-C4-C5 175°; C2-C4-C5-O6 100°; C4-C5-C7-C8 -5°; C7-C8-C9-F10 -1°  1.25
5          C1-C2-C4-C5 63°; C2-C4-C5-O6 0°; C4-C5-C7-C8 -180°; C7-C8-C9-F10 0°    1.38

CC(C)CC(=O)/C=C\CF

conformer  shape                                                                     energy above the lowest (kcal/mol)
1          C1-C2-C4-C5 -168°; C2-C4-C5-O6 9°; C4-C5-C7-C8 178°; C7-C8-C9-F10 -177°   0.00
2          C1-C2-C4-C5 -62°; C2-C4-C5-O6 109°; C4-C5-C7-C8 177°; C7-C8-C9-F10 -178°  0.40
3          C1-C2-C4-C5 63°; C2-C4-C5-O6 1°; C4-C5-C7-C8 178°; C7-C8-C9-F10 -178°     1.42
4          C1-C2-C4-C5 63°; C2-C4-C5-O6 -89°; C4-C5-C7-C8 179°; C7-C8-C9-F10 -180°   1.52

CC(C)CC(=O)/C=C/OC(F)(F)F

conformer  shape                                                                                         energy above the lowest (kcal/mol)
1          C1-C2-C4-C5 -168°; C2-C4-C5-O6 8°; C4-C5-C7-C8 179°; C7-C8-O9-C10 178°; C8-O9-C10-F11 -180°   0.00
2          C1-C2-C4-C5 62°; C2-C4-C5-O6 -109°; C4-C5-C7-C8 -177°; C7-C8-O9-C10 179°; C8-O9-C10-F11 179°  0.40
3          C1-C2-C4-C5 70°; C2-C4-C5-O6 9°; C4-C5-C7-C8 -1°; C7-C8-O9-C10 179°; C8-O9-C10-F11 60°        0.54
4          C1-C2-C4-C5 70°; C2-C4-C5-O6 9°; C4-C5-C7-C8 -179°; C7-C8-O9-C10 1°; C8-O9-C10-F11 60°        0.89
5          C1-C2-C4-C5 176°; C2-C4-C5-O6 101°; C4-C5-C7-C8 -5°; C7-C8-O9-C10 -178°; C8-O9-C10-F11 60°    0.92

CC(C)CC(=O)/C=C/c1ccc(F)cc1

conformer  shape                                                                     energy above the lowest (kcal/mol)
1          C1-C2-C4-C5 -70°; C2-C4-C5-O6 -7°; C4-C5-C7-C8 179°; C7-C8-C9-C10 -4°     0.00
2          C1-C2-C4-C5 -168°; C2-C4-C5-O6 11°; C4-C5-C7-C8 -2°; C7-C8-C9-C10 172°    0.10
3          C1-C2-C4-C5 -177°; C2-C4-C5-O6 -110°; C4-C5-C7-C8 -175°; C7-C8-C9-C10 3°  0.39
4          C1-C2-C4-C5 -59°; C2-C4-C5-O6 113°; C4-C5-C7-C8 175°; C7-C8-C9-C10 4°     0.41
5          C1-C2-C4-C5 -61°; C2-C4-C5-O6 100°; C4-C5-C7-C8 -2°; C7-C8-C9-C10 12°     0.51

CC(C)CC(=O)/C=C\c1ccc(F)cc1

conformer  shape                                                                    energy above the lowest (kcal/mol)
1          C1-C2-C4-C5 -169°; C2-C4-C5-O6 15°; C4-C5-C7-C8 58°; C7-C8-C9-C10 37°    0.00
2          C1-C2-C4-C5 -71°; C2-C4-C5-O6 -7°; C4-C5-C7-C8 176°; C7-C8-C9-C10 -177°  0.33
3          C1-C2-C4-C5 174°; C2-C4-C5-O6 -62°; C4-C5-C7-C8 44°; C7-C8-C9-C10 38°    0.71
4          C1-C2-C4-C5 62°; C2-C4-C5-O6 -124°; C4-C5-C7-C8 37°; C7-C8-C9-C10 52°    0.93
5          C1-C2-C4-C5 167°; C2-C4-C5-O6 -9°; C4-C5-C7-C8 -5°; C7-C8-C9-C10 -95°    1.72